Heats of reaction (calculated, gas phase, 298.15 K, ±0.8 kcal/mol)

{"reaction": "CCCC(=O)Nc1cccc(C)c1 + O (water) → CCCC(=O)O + Cc1cccc(N)c1", "heat_of_reaction_kcal_per_mol": 1.9}
{"reaction": "CCCC(=O)Nc1cccc(C)c1 + C (methane) → CCCC (butane) + Cc1cccc(NC=O)c1", "heat_of_reaction_kcal_per_mol": 9.0}
{"reaction": "CCCC(=O)Nc1cccc(C)c1 + O[N+](=O)[O-] (nitric acid) → CCCC(=O)Nc1cccc(C)c1[N+](=O)[O-] + O (water)", "heat_of_reaction_kcal_per_mol": -28.4}
{"reaction": "CCCC(=O)Nc1cccc(C)c1 + O[N+](=O)[O-] (nitric acid) → CCCC(=O)Nc1cc(C)cc([N+](=O)[O-])c1 + O (water)", "heat_of_reaction_kcal_per_mol": -31.0}
{"reaction": "CCCC(=O)Nc1cccc(C)c1 + ClCl (chlorine) → CCCC(=O)Nc1cc(C)ccc1Cl + Cl (hydrogen chloride)", "heat_of_reaction_kcal_per_mol": -30.5}
{"reaction": "CCCC(=O)Nc1cccc(C)c1 + ClCl (chlorine) → CCCC(=O)Nc1cccc(C)c1Cl + Cl (hydrogen chloride)", "heat_of_reaction_kcal_per_mol": -31.0}
{"reaction": "CCCC(=O)Nc1cccc(C)c1 + ClCl (chlorine) → Cc1cccc(NC(=O)CCCCl)c1 + Cl (hydrogen chloride)", "heat_of_reaction_kcal_per_mol": -28.6}
{"reaction": "CCCC(=O)Nc1cccc(C)c1 + ClCl (chlorine) → CCC(Cl)C(=O)Nc1cccc(C)c1 + Cl (hydrogen chloride)", "heat_of_reaction_kcal_per_mol": -30.3}